Enthalpies of homolysis (calculated, gas phase, 298.15 K, ±0.6 kcal/mol):

**C=CC1CCC(c2ccc(F)cc2)C1=O**

bond  radicals formed                                     enthalpy of homolysis (kcal/mol)
C-H   C=C[C]1CCC(c2ccc(F)cc2)C1=O + hydrogen atom ([H])   77.4
C-H   C=CC1CC[C](c2ccc(F)cc2)C1=O + hydrogen atom ([H])   79.1
C-C   vinyl radical ([CH]=C) + O=C1[CH]CCC1c1ccc(F)cc1    91.8
C-C   C=CC1CC[CH]C1=O + Fc1cc[c]cc1                       94.3
C-H   C=CC1C[CH]C(c2ccc(F)cc2)C1=O + hydrogen atom ([H])  98.5
C-H   C=CC1[CH]CC(c2ccc(F)cc2)C1=O + hydrogen atom ([H])  99.2
C-H   C=[C]C1CCC(c2ccc(F)cc2)C1=O + hydrogen atom ([H])   108.1
C-H   [CH]=CC1CCC(c2ccc(F)cc2)C1=O + hydrogen atom ([H])  110.9
C-H   C=CC1CCC(c2[c]cc(F)cc2)C1=O + hydrogen atom ([H])   111.9
C-H   C=CC1CCC(c2c[c]c(F)cc2)C1=O + hydrogen atom ([H])   115.0
C-F   C=CC1CCC(c2cc[c]cc2)C1=O + fluorine atom ([F])      126.7

**C=CC1CCC(c2ccco2)C1=O**

bond  radicals formed                                 enthalpy of homolysis (kcal/mol)
C-H   C=CC1CC[C](c2ccco2)C1=O + hydrogen atom ([H])   75.4
C-H   C=C[C]1CCC(c2ccco2)C1=O + hydrogen atom ([H])   77.6
C-C   vinyl radical ([CH]=C) + O=C1[CH]CCC1c1ccco1    91.9
C-H   C=CC1[CH]CC(c2ccco2)C1=O + hydrogen atom ([H])  99.4
C-H   C=CC1C[CH]C(c2ccco2)C1=O + hydrogen atom ([H])  99.7
C-C   C=CC1CC[CH]C1=O + [c]1ccco1                     102.9
C-H   C=[C]C1CCC(c2ccco2)C1=O + hydrogen atom ([H])   107.8
C-H   [CH]=CC1CCC(c2ccco2)C1=O + hydrogen atom ([H])  110.9
C-H   C=CC1CCC(c2cc[c]o2)C1=O + hydrogen atom ([H])   119.8
C-H   C=CC1CCC(c2c[c]co2)C1=O + hydrogen atom ([H])   119.9
C-H   C=CC1CCC(c2[c]cco2)C1=O + hydrogen atom ([H])   120.1

**C=CC1CCC(c2ccncc2)C1=O**

bond  radicals formed                                  enthalpy of homolysis (kcal/mol)
C-H   C=C[C]1CCC(c2ccncc2)C1=O + hydrogen atom ([H])   77.4
C-H   C=CC1CC[C](c2ccncc2)C1=O + hydrogen atom ([H])   81.5
C-C   vinyl radical ([CH]=C) + O=C1[CH]CCC1c1ccncc1    92.1
C-C   C=CC1CC[CH]C1=O + [c]1ccncc1                     93.4
C-H   C=CC1C[CH]C(c2ccncc2)C1=O + hydrogen atom ([H])  99.1
C-H   C=CC1[CH]CC(c2ccncc2)C1=O + hydrogen atom ([H])  99.3
C-H   C=CC1CCC(c2c[c]ncc2)C1=O + hydrogen atom ([H])   107.1
C-H   C=[C]C1CCC(c2ccncc2)C1=O + hydrogen atom ([H])   107.5
C-H   [CH]=CC1CCC(c2ccncc2)C1=O + hydrogen atom ([H])  110.9
C-H   C=CC1CCC(c2[c]cncc2)C1=O + hydrogen atom ([H])   112.3

**C=CCC1CCC(C#N)C1=O**

bond  radicals formed                               enthalpy of homolysis (kcal/mol)
C-C   allyl radical ([CH2]C=C) + N#CC1CC[CH]C1=O    67.0
C-H   C=CCC1CC[C](C#N)C1=O + hydrogen atom ([H])    85.6
C-H   C=C[CH]C1CCC(C#N)C1=O + hydrogen atom ([H])   86.4
C-H   C=CC[C]1CCC(C#N)C1=O + hydrogen atom ([H])    87.5
C-H   C=CCC1[CH]CC(C#N)C1=O + hydrogen atom ([H])   99.5
C-H   C=CCC1C[CH]C(C#N)C1=O + hydrogen atom ([H])   100.1
C-C   vinyl radical ([CH]=C) + [CH2]C1CCC(C#N)C1=O  100.9
C-H   C=[C]CC1CCC(C#N)C1=O + hydrogen atom ([H])    107.8
C-C   C=CCC1CC[CH]C1=O + [C]#N                      109.5
C-H   [CH]=CCC1CCC(C#N)C1=O + hydrogen atom ([H])   111.2

**C=CCC1CCC(C(F)(F)F)C1=O**

bond  radicals formed                                    enthalpy of homolysis (kcal/mol)
C-C   allyl radical ([CH2]C=C) + O=C1[CH]CCC1C(F)(F)F    66.7
C-H   C=C[CH]C1CCC(C(F)(F)F)C1=O + hydrogen atom ([H])   86.3
C-H   C=CC[C]1CCC(C(F)(F)F)C1=O + hydrogen atom ([H])    87.2
C-C   C=CCC1CC[CH]C1=O + F[C](F)F                        89.9
C-H   C=CCC1CC[C](C(F)(F)F)C1=O + hydrogen atom ([H])    94.2
C-H   C=CCC1C[CH]C(C(F)(F)F)C1=O + hydrogen atom ([H])   99.0
C-H   C=CCC1[CH]CC(C(F)(F)F)C1=O + hydrogen atom ([H])   99.4
C-C   vinyl radical ([CH]=C) + [CH2]C1CCC(C(F)(F)F)C1=O  101.0
C-H   C=[C]CC1CCC(C(F)(F)F)C1=O + hydrogen atom ([H])    107.9
C-H   [CH]=CCC1CCC(C(F)(F)F)C1=O + hydrogen atom ([H])   111.2
C-F   C=CCC1CCC([C](F)F)C1=O + fluorine atom ([F])       126.4

**C=CCC1CCC(CC=C)C1=O**

bond  radicals formed                                enthalpy of homolysis (kcal/mol)
C-C   allyl radical ([CH2]C=C) + C=CCC1CC[CH]C1=O    67.5
C-H   C=C[CH]C1CCC(CC=C)C1=O + hydrogen atom ([H])   86.2
C-H   C=CC[C]1CCC(CC=C)C1=O + hydrogen atom ([H])    87.8
C-H   C=CCC1[CH]CC(CC=C)C1=O + hydrogen atom ([H])   99.6
C-C   vinyl radical ([CH]=C) + [CH2]C1CCC(CC=C)C1=O  101.0
C-H   C=[C]CC1CCC(CC=C)C1=O + hydrogen atom ([H])    107.9
C-H   [CH]=CCC1CCC(CC=C)C1=O + hydrogen atom ([H])   111.3

**C=CCC1CCC(S(C)(=O)=O)C1=O**

bond  radicals formed                                      enthalpy of homolysis (kcal/mol)
C-S   C=CCC1CC[CH]C1=O + C[S](=O)=O                        64.5
C-C   allyl radical ([CH2]C=C) + CS(=O)(=O)C1CC[CH]C1=O    66.3
C-S   C=CCC1CCC([S](=O)=O)C1=O + methyl radical ([CH3])    73.8
C-H   C=CC[C]1CCC(S(C)(=O)=O)C1=O + hydrogen atom ([H])    86.3
C-H   C=C[CH]C1CCC(S(C)(=O)=O)C1=O + hydrogen atom ([H])   86.5
C-H   C=CCC1CC[C](S(C)(=O)=O)C1=O + hydrogen atom ([H])    94.1
C-H   C=CCC1C[CH]C(S(C)(=O)=O)C1=O + hydrogen atom ([H])   97.9
C-H   C=CCC1[CH]CC(S(C)(=O)=O)C1=O + hydrogen atom ([H])   99.4
C-C   vinyl radical ([CH]=C) + [CH2]C1CCC(S(C)(=O)=O)C1=O  101.6
C-H   [CH2]S(=O)(=O)C1CCC(CC=C)C1=O + hydrogen atom ([H])  104.9
C-H   C=[C]CC1CCC(S(C)(=O)=O)C1=O + hydrogen atom ([H])    108.0
C-H   [CH]=CCC1CCC(S(C)(=O)=O)C1=O + hydrogen atom ([H])   111.5

**C=CCC1CCC(S)C1=O**

bond  radicals formed                             enthalpy of homolysis (kcal/mol)
C-S   C=CCC1CC[CH]C1=O + sulfanyl radical ([SH])  66.5
C-C   allyl radical ([CH2]C=C) + O=C1[CH]CCC1S    67.0
C-H   C=CCC1CC[C](S)C1=O + hydrogen atom ([H])    79.1
C-H   C=C[CH]C1CCC(S)C1=O + hydrogen atom ([H])   86.0
C-H   C=CC[C]1CCC(S)C1=O + hydrogen atom ([H])    87.2
S-H   C=CCC1CCC([S])C1=O + hydrogen atom ([H])    87.6
C-H   C=CCC1C[CH]C(S)C1=O + hydrogen atom ([H])   98.0
C-H   C=CCC1[CH]CC(S)C1=O + hydrogen atom ([H])   99.1
C-C   vinyl radical ([CH]=C) + [CH2]C1CCC(S)C1=O  100.8
C-H   C=[C]CC1CCC(S)C1=O + hydrogen atom ([H])    107.9
C-H   [CH]=CCC1CCC(S)C1=O + hydrogen atom ([H])   110.9